**Bond dissociation enthalpy by substituent, computed (isolated molecules, 298.15 K, ±0.5 kcal/mol)**

substituent: molecule | product | bond dissociation enthalpy (kcal/mol)
cyclopropyl: COC(CO)(OC)C1CC1 | COC([CH]O)(OC)C1CC1 + [H] | 93.9
methoxymethyl: COCC(CO)(OC)OC | COCC([CH]O)(OC)OC + [H] | 94.7
methyl: COC(C)(CO)OC | COC(C)([CH]O)OC + [H] | 94.2
dimethylphosphino: COC(CO)(OC)P(C)C | COC([CH]O)(OC)P(C)C + [H] | 93.0
4-fluorophenyl: COC(CO)(OC)c1ccc(F)cc1 | COC([CH]O)(OC)c1ccc(F)cc1 + [H] | 94.1

isopropenyl: C=C(C)C[SiH2][N+](=O)[O-] | C=C(C)C[SiH][N+](=O)[O-] + [H] | 92.3
ethyl: CCC[SiH2][N+](=O)[O-] | CCC[SiH][N+](=O)[O-] + [H] | 93.3
2-furyl: O=[N+]([O-])[SiH2]Cc1ccco1 | O=[N+]([O-])[SiH]Cc1ccco1 + [H] | 92.1
cyano: N#CC[SiH2][N+](=O)[O-] | N#CC[SiH][N+](=O)[O-] + [H] | 93.8
isopropyl: CC(C)C[SiH2][N+](=O)[O-] | CC(C)C[SiH][N+](=O)[O-] + [H] | 92.8